**Computed conformers (gas phase, atoms numbered as in the SMILES, hydrogens last, from a machine-learned potential, ±0.4 kJ/mol)**

**CCN1CCC(C(C)C)CC1**

conformer,shape,relative energy (kJ/mol)
1,C1-C2-N3-C4 69°; C5-C6-C7-C8 57°; C2 on N3 equatorial; C7 on C6 equatorial,0.00
2,C1-C2-N3-C4 171°; C5-C6-C7-C8 67°; C2 on N3 equatorial; C7 on C6 equatorial,1.48
3,C1-C2-N3-C4 -63°; C5-C6-C7-C8 180°; C2 on N3 equatorial; C7 on C6 equatorial,4.92
4,C1-C2-N3-C4 68°; C5-C6-C7-C8 -58°; C2 on N3 equatorial; C7 on C6 axial,8.67
5,C1-C2-N3-C4 -67°; C5-C6-C7-C8 57°; C2 on N3 axial; C7 on C6 equatorial,12.99

**C#C[C@@H]1CCSC1**

conformer,shape,relative energy (kJ/mol)
1,differs in other angles,0.00
2,differs in other angles,1.49